## Computed reaction enthalpies from bond strengths (gas phase, 298.15 K, bond dissociation enthalpies in kJ/mol, from a machine-learned potential, ±1.9 kJ/mol)

C=CC=CN + S -> NC=CS + C=C; broken C-C in C=CC=CN 492, S-H in S 380; formed C-S in NC=CS 377, C-H in C=C 462; ΔH 872 - 839 = 33 kJ/mol

C=CC=CN[N+](=O)[O-] + Br -> C=CC=CBr + N[N+](=O)[O-]; broken C-N in C=CC=CN[N+](=O)[O-] 435, Br-H in Br 365; formed C-Br in C=CC=CBr 340, N-H in N[N+](=O)[O-] 444; ΔH 800 - 784 = 16 kJ/mol

C=CCC=CC#N + O -> N#CC=CO + C=CC; broken C-C in C=CCC=CC#N 376, O-H in O 496; formed C-O in N#CC=CO 483, C-H in C=CC 366; ΔH 872 - 849 = 23 kJ/mol